Vibrations of C#C[C@]12CC[C@](NC=C)(C(F)(F)F)S[C@@H](P(C)C)C[C@H]1CCCO2, C17H25F3NOPS, calculated (isolated molecules, harmonic):

Vibrational wavenumbers, cm⁻¹: 39, 43, 52, 58, 65, 69, 87, 96, 119, 132, 141, 156, 175, 178, 196, 202, 204, 217, 224, 255, 262, 267, 282, 288, 303, 331, 341, 351, 370, 370, 392, 404, 429, 454, 465, 512, 531, 546, 551, 573, 588, 608, 644, 649, 658, 673, 685, 703, 709, 717, 724, 741, 781, 832, 836, 843, 859, 870, 878, 888, 908, 918, 946, 955, 964, 966, 994, 996, 1008, 1041, 1048, 1080, 1088, 1106, 1121, 1126, 1132, 1156, 1172, 1182, 1199, 1215, 1222, 1232, 1248, 1254, 1274, 1285, 1294, 1315, 1319, 1324, 1330, 1334, 1341, 1346, 1369, 1379, 1382, 1401, 1405, 1416, 1429, 1463, 1466, 1473, 1480, 1485, 1492, 1497, 1500, 1512, 1514, 1517, 1698, 2159, 3014, 3021, 3028, 3032, 3036, 3041, 3045, 3060, 3060, 3077, 3079, 3090, 3093, 3109, 3109, 3113, 3115, 3129, 3133, 3143, 3155, 3220, 3262, 3457, 3574
Zero-point energy: 250.6 kcal/mol
Entropy at 298.15 K (vibrations below 60 cm^-1 counted as 60): 707.6 J/(mol K)
Rotational constants (GHz): 0.259, 0.174, 0.135